**Enthalpies of homolysis, computed (isolated molecules, 298.15 K, some bonds left out, machine-learned potential, ±0.5 kcal/mol)**

O=CCNS(=O)(=O)CCO

bond,radicals formed,enthalpy of homolysis (kcal/mol)
O-H,[O]CCS(=O)(=O)NCC=O + [H],107.6
N-H,O=CC[N]S(=O)(=O)CCO + [H],103.6
C-H,O=CCNS(=O)(=O)[CH]CO + [H],101.1
C-O,[CH2]CS(=O)(=O)NCC=O + [OH],94.9
C-H,O=CCNS(=O)(=O)C[CH]O + [H],93.9
C-C,[CH2]S(=O)(=O)NCC=O + [CH2]O,90.8
C-H,O=[C]CNS(=O)(=O)CCO + [H],90.6
C-N,[CH2]C=O + [NH]S(=O)(=O)CCO,81.5
C-H,O=C[CH]NS(=O)(=O)CCO + [H],81.3
C-C,[CH]=O + [CH2]NS(=O)(=O)CCO,79.0
C-S,O=CCN[S](=O)=O + [CH2]CO,76.7
N-S,[NH]CC=O + O=[S](=O)CCO,74.9

N#Cc1ccc(CCl)o1

bond,radicals formed,enthalpy of homolysis (kcal/mol)
C-C,[C]#N + ClCc1cc[c]o1,138.1
C-H,N#Cc1[c]cc(CCl)o1 + [H],121.2
C-H,N#Cc1c[c]c(CCl)o1 + [H],120.9
C-C,N#Cc1cc[c]o1 + [CH2]Cl,109.0
C-H,N#Cc1ccc([CH]Cl)o1 + [H],84.1
C-Cl,[CH2]c1ccc(C#N)o1 + [Cl],66.1

CC(=O)OOC(=O)CF

bond,radicals formed,enthalpy of homolysis (kcal/mol)
C-F,[CH2]C(=O)OOC(C)=O + [F],103.1
C-H,[CH2]C(=O)OOC(=O)CF + [H],99.4
C-H,CC(=O)OOC(=O)[CH]F + [H],93.9
C-O,C[C]=O + [O]OC(=O)CF,85.4
C-O,CC(=O)O[O] + O=[C]CF,83.2
O-O,CC([O])=O + [O]C(=O)CF,35.2